A distorted molecule, computed positions (Å), relaxed positions (Å), forces (eV/Å, ±0.009) and work on the way back, half of force times distance (eV). Atoms in the order of the SMILES, hydrogens last

# CC(=O)C/C=C/C(=O)CCO

atom x y z x0 y0 z0 Fx Fy Fz work
C1 1.150 0.025 4.243 1.150 0.025 4.243 0.007 -0.001 0.017 0.000
C2 1.184 0.041 2.738 1.184 0.041 2.738 -0.037 -0.012 0.008 0.000
O3 2.083 0.556 2.115 2.083 0.556 2.115 0.015 0.003 -0.010 0.000
C4 0.018 -0.642 2.041 0.018 -0.642 2.041 0.023 0.021 0.016 0.000
C5 -0.016 -0.378 0.575 -0.016 -0.378 0.575 -0.046 0.016 -0.038 0.000
C6 -1.111 0.023 -0.080 -1.111 0.023 -0.080 0.109 -0.164 -0.004 0.000
C7 -1.161 0.279 -1.533 -1.161 0.279 -1.533 -0.373 0.825 0.129 0.000
O8 -2.215 0.622 -2.043 -2.215 0.622 -2.043 -0.413 -0.130 0.013 0.000
C9 0.058 0.208 -2.373 0.089 0.103 -2.366 1.185 -4.398 0.430 0.251
C10 -0.133 0.496 -3.816 -0.133 0.496 -3.816 -0.328 0.944 -0.625 0.000
O11 -1.085 -0.332 -4.452 -1.085 -0.332 -4.452 0.071 -0.052 0.165 0.000
H12 2.097 0.378 4.638 2.097 0.378 4.638 -0.007 0.000 0.002 0.000
H13 0.937 -0.979 4.611 0.937 -0.979 4.611 0.001 0.011 -0.005 0.000
H14 0.345 0.674 4.590 0.345 0.674 4.590 0.010 -0.009 -0.010 0.000
H15 0.135 -1.716 2.230 0.135 -1.716 2.230 -0.002 0.003 -0.006 0.000
H16 -0.917 -0.350 2.522 -0.917 -0.350 2.522 -0.006 0.001 0.006 0.000
H17 0.915 -0.519 0.044 0.915 -0.519 0.044 0.010 -0.019 -0.006 0.000
H18 -2.049 0.181 0.438 -2.049 0.181 0.438 -0.004 -0.007 -0.036 0.000
H19 0.400 -0.943 -2.308 0.400 -0.943 -2.308 -0.680 2.140 -0.050 0.000
H20 0.894 0.699 -1.929 0.894 0.699 -1.929 0.519 0.747 0.260 0.000
H21 0.796 0.382 -4.371 0.796 0.382 -4.371 0.014 -0.028 0.123 0.000
H22 -0.432 1.545 -3.870 -0.432 1.545 -3.870 -0.054 0.107 -0.379 0.000
H23 -1.922 -0.145 -4.017 -1.922 -0.145 -4.017 -0.016 -0.002 -0.002 0.000

Sum of the work: 0.251 eV. Energy above the relaxed shape: 0.272 eV